## Tautomers, calculated (gas phase, 298.15 K, ±0.4 kcal/mol)

tautomer A: tautomer B, ΔH (A to B) (kcal/mol), ΔG (A to B) (kcal/mol), B at equilibrium (%)
C=C(C)N: CC(C)=N, -4.0, -4.4, >99
CCCSC=C(O)O: CCCSCC(=O)O, -19.4, -19.8, >99
CCC(C=CO)C(C)C: CCC(CC=O)C(C)C, -7.5, -7.3, >99